Computed heats of reaction (isolated molecules, 298.15 K, ±3 kJ/mol)

{"reaction": "CC(=O)C(=O)C[Si](C)(C)C + CN (methylamine) ⇌ CN=C(C)C(=O)C[Si](C)(C)C + O (water)", "type": "imine formation with methylamine", "reaction_enthalpy_kj_per_mol": -17, "delta_g_kj_per_mol": -12}